Geometry and vibrations of COCCOC[C@@H]1[C@@H](NC(C)=O)NCC[C@@H]1C#N, C12H21N3O3, calculated (isolated molecules, Å, at the energy minimum):

39
COCCOC[C@@H]1[C@@H](NC(C)=O)NCC[C@@H]1C#N
C 0.057 3.315 -3.390
O 0.449 2.069 -2.863
C 0.164 1.018 -3.760
C 0.632 -0.293 -3.180
O -0.136 -0.726 -2.075
C 0.309 -0.212 -0.831
C -0.451 -0.942 0.261
C 0.008 -0.509 1.649
N -0.194 0.911 1.814
C 0.340 1.562 2.886
C -0.034 3.015 3.026
O 1.088 1.004 3.670
N -0.744 -1.233 2.670
C -0.496 -2.672 2.598
C -1.014 -3.194 1.272
C -0.329 -2.470 0.108
C 1.084 -2.865 0.020
N 2.200 -3.165 -0.035
H 0.299 4.074 -2.651
H 0.593 3.534 -4.319
H -1.017 3.338 -3.594
H -0.914 0.971 -3.956
H 0.678 1.187 -4.715
H 1.688 -0.221 -2.903
H 0.529 -1.062 -3.946
H 1.385 -0.391 -0.719
H 0.143 0.864 -0.779
H -1.518 -0.711 0.175
H 1.087 -0.688 1.750
H -0.970 1.337 1.338
H -0.520 3.158 3.988
H -0.689 3.366 2.232
H 0.880 3.605 3.024
H -0.417 -0.887 3.565
H 0.572 -2.914 2.693
H -1.019 -3.152 3.422
H -0.849 -4.268 1.189
H -2.085 -3.004 1.206
H -0.787 -2.750 -0.840

Frequencies (harmonic, cm-1): 9, 18, 30, 48, 52, 67, 83, 100, 114, 125, 132, 155, 183, 226, 233, 248, 258, 314, 341, 356, 373, 387, 423, 434, 452, 486, 538, 546, 573, 623, 641, 653, 696, 797, 853, 870, 901, 913, 921, 949, 962, 1006, 1013, 1028, 1060, 1062, 1072, 1084, 1116, 1127, 1140, 1152, 1156, 1171, 1182, 1190, 1194, 1236, 1244, 1247, 1264, 1265, 1280, 1289, 1316, 1332, 1347, 1366, 1373, 1383, 1398, 1403, 1410, 1430, 1436, 1445, 1480, 1481, 1484, 1489, 1491, 1500, 1503, 1506, 1516, 1522, 1534, 1546, 1746, 2286, 2969, 2976, 2987, 2997, 3002, 3016, 3031, 3038, 3053, 3056, 3059, 3094, 3095, 3096, 3099, 3111, 3142, 3146, 3147, 3507, 3636
Zero-point energy: 883 kJ/mol
Entropy at 298.15 K (vibrations below 60 cm^-1 counted as 60): 611.7 J/(mol K)
Rotational constants (GHz): 0.447, 0.289, 0.196